**Vibrations, calculated (gas phase, harmonic)**

**NNc1nnc([C@@H](CCCn2nnnc2F)[C@](N)(Br)CO)[nH]1, C9H16BrFN10O**

Harmonic vibrations (cm^-1): 13, 15, 37, 44, 50, 72, 78, 92, 103, 124, 144, 150, 178, 199, 219, 248, 260, 269, 292, 305, 325, 334, 362, 366, 390, 427, 441, 461, 486, 524, 532, 551, 634, 644, 688, 697, 708, 720, 727, 734, 766, 785, 802, 815, 848, 904, 907, 938, 978, 990, 1006, 1026, 1033, 1037, 1068, 1079, 1091, 1105, 1118, 1127, 1146, 1155, 1218, 1224, 1233, 1254, 1282, 1295, 1308, 1318, 1325, 1328, 1356, 1360, 1381, 1400, 1405, 1413, 1432, 1433, 1456, 1492, 1496, 1499, 1512, 1537, 1551, 1578, 1627, 1628, 1657, 1698, 3040, 3047, 3057, 3068, 3082, 3094, 3103, 3116, 3132, 3477, 3514, 3548, 3595, 3610, 3636, 3788
Zero-point energy: 187.2 kcal/mol
Entropy at 298.15 K (vibrations below 60 cm^-1 counted as 60): 651.2 J/(mol K)
Rotational constants (GHz): 0.259, 0.144, 0.103

**N#Cc1ccc(CO[SiH2]c2ccncc2)cc1, C13H12N2OSi**

Harmonic vibrations (cm^-1): 20, 32, 52, 56, 72, 114, 141, 167, 186, 203, 261, 312, 350, 368, 390, 404, 417, 489, 514, 547, 569, 642, 654, 677, 698, 705, 748, 754, 772, 786, 810, 834, 855, 862, 899, 911, 951, 974, 984, 991, 1004, 1005, 1013, 1041, 1096, 1103, 1122, 1131, 1154, 1197, 1218, 1239, 1241, 1244, 1273, 1322, 1347, 1348, 1403, 1432, 1444, 1515, 1520, 1547, 1577, 1614, 1630, 1660, 2228, 2282, 2284, 3034, 3094, 3163, 3165, 3179, 3180, 3183, 3188, 3208, 3211
Zero-point energy: 137.3 kcal/mol
Entropy at 298.15 K (vibrations below 60 cm^-1 counted as 60): 524.8 J/(mol K)
Rotational constants (GHz): 0.601, 0.415, 0.290

**C=C(c1ncn[nH]1)N(C)[C@@]12CC[C@@H]([Si](C)(C)C)[C@@H]1SC[C@@H]2F, C15H25FN4SSi**

Harmonic vibrations (cm^-1): 24, 32, 35, 46, 79, 89, 98, 117, 146, 150, 159, 163, 170, 173, 187, 190, 208, 215, 224, 233, 255, 286, 289, 306, 327, 371, 382, 399, 425, 449, 459, 467, 518, 556, 607, 622, 625, 643, 671, 676, 697, 702, 703, 725, 730, 745, 768, 769, 786, 794, 810, 859, 860, 864, 884, 901, 906, 907, 926, 951, 979, 981, 1007, 1024, 1032, 1063, 1069, 1085, 1106, 1124, 1140, 1148, 1153, 1172, 1181, 1199, 1222, 1228, 1235, 1255, 1266, 1281, 1288, 1290, 1292, 1297, 1307, 1330, 1337, 1348, 1360, 1368, 1392, 1421, 1437, 1456, 1458, 1459, 1467, 1470, 1471, 1475, 1487, 1494, 1498, 1501, 1509, 1538, 1585, 1669, 2996, 3007, 3022, 3024, 3026, 3045, 3061, 3070, 3085, 3098, 3099, 3103, 3103, 3105, 3109, 3109, 3110, 3112, 3135, 3143, 3169, 3170, 3268, 3271, 3634
Zero-point energy: 245.0 kcal/mol
Entropy at 298.15 K (vibrations below 60 cm^-1 counted as 60): 672.4 J/(mol K)
Rotational constants (GHz): 0.379, 0.185, 0.151

**C=C(c1ncn[nH]1)N(C)[C@@]12CC[C@@H]([Si](C)(C)C)[C@@H]1SC[C@H]2F, C15H25FN4SSi**

Harmonic vibrations (cm^-1): 29, 39, 43, 52, 83, 91, 93, 117, 135, 143, 153, 167, 173, 184, 185, 190, 207, 212, 214, 243, 272, 284, 297, 312, 327, 362, 385, 392, 410, 429, 445, 479, 553, 560, 610, 627, 658, 662, 679, 686, 699, 702, 721, 731, 742, 744, 765, 783, 792, 811, 826, 855, 861, 867, 878, 890, 897, 904, 908, 952, 974, 980, 990, 1030, 1033, 1046, 1052, 1080, 1106, 1119, 1130, 1146, 1154, 1173, 1177, 1200, 1217, 1237, 1246, 1262, 1280, 1286, 1287, 1288, 1294, 1302, 1306, 1333, 1334, 1348, 1354, 1363, 1375, 1422, 1440, 1455, 1459, 1460, 1466, 1469, 1470, 1472, 1476, 1486, 1495, 1498, 1507, 1535, 1585, 1670, 2993, 3000, 3020, 3023, 3024, 3032, 3041, 3058, 3070, 3083, 3098, 3100, 3102, 3106, 3107, 3108, 3111, 3122, 3131, 3132, 3135, 3166, 3265, 3270, 3603
Zero-point energy: 244.9 kcal/mol
Entropy at 298.15 K (vibrations below 60 cm^-1 counted as 60): 670.3 J/(mol K)
Rotational constants (GHz): 0.308, 0.240, 0.209

**C=C(c1ncn[nH]1)N(C)[C@@]12CC[C@@H]([Si](C)(C)C)[C@H]1SC[C@@H]2F, C15H25FN4SSi**

Harmonic vibrations (cm^-1): 23, 49, 59, 74, 76, 87, 95, 120, 136, 146, 157, 168, 175, 183, 193, 204, 206, 217, 224, 245, 257, 279, 288, 318, 333, 357, 375, 410, 416, 450, 471, 532, 552, 564, 605, 633, 650, 653, 666, 686, 692, 696, 701, 716, 719, 749, 764, 769, 786, 796, 842, 849, 856, 873, 880, 886, 900, 906, 915, 935, 977, 980, 1000, 1005, 1032, 1044, 1064, 1076, 1126, 1136, 1146, 1161, 1164, 1195, 1200, 1202, 1224, 1231, 1256, 1259, 1271, 1280, 1285, 1290, 1296, 1307, 1324, 1335, 1340, 1347, 1357, 1381, 1393, 1429, 1441, 1458, 1460, 1466, 1470, 1472, 1473, 1477, 1491, 1496, 1496, 1502, 1513, 1529, 1585, 1666, 2994, 3010, 3021, 3024, 3025, 3026, 3050, 3076, 3090, 3097, 3104, 3105, 3105, 3110, 3110, 3114, 3116, 3128, 3134, 3162, 3180, 3180, 3272, 3276, 3644
Zero-point energy: 245.6 kcal/mol
Entropy at 298.15 K (vibrations below 60 cm^-1 counted as 60): 668.6 J/(mol K)
Rotational constants (GHz): 0.307, 0.222, 0.160

**C=C(c1ncn[nH]1)N(C)[C@@]12CC[C@@H]([Si](C)(C)C)[C@H]1SC[C@H]2F, C15H25FN4SSi**

Harmonic vibrations (cm^-1): 31, 39, 65, 78, 88, 99, 114, 122, 144, 152, 162, 172, 177, 183, 188, 199, 206, 218, 227, 246, 256, 282, 303, 308, 326, 345, 390, 401, 430, 434, 480, 507, 514, 563, 596, 625, 635, 645, 678, 683, 691, 695, 701, 708, 721, 749, 765, 769, 779, 798, 839, 856, 863, 873, 878, 881, 908, 934, 938, 950, 976, 980, 1009, 1018, 1030, 1033, 1065, 1095, 1118, 1120, 1139, 1149, 1160, 1175, 1204, 1209, 1224, 1231, 1250, 1256, 1280, 1284, 1290, 1300, 1306, 1306, 1315, 1321, 1337, 1341, 1354, 1374, 1399, 1420, 1427, 1452, 1459, 1462, 1464, 1468, 1470, 1479, 1493, 1497, 1501, 1511, 1513, 1536, 1577, 1673, 2994, 3015, 3020, 3021, 3024, 3032, 3061, 3067, 3068, 3085, 3092, 3101, 3104, 3106, 3109, 3110, 3110, 3136, 3141, 3159, 3165, 3175, 3271, 3284, 3661
Zero-point energy: 245.6 kcal/mol
Entropy at 298.15 K (vibrations below 60 cm^-1 counted as 60): 662.3 J/(mol K)
Rotational constants (GHz): 0.302, 0.260, 0.171